# Computed conformers of C=CCCC(=O)O[C@@H](C=C)c1ccco1 (isolated molecules, atoms numbered as in the SMILES, hydrogens last, ±0.4 kJ/mol)

conformer: shape | relative energy (kJ/mol)
- 1: C1-C2-C3-C4 116°; C2-C3-C4-C5 68°; C3-C4-C5-O6 7°; C4-C5-O7-C8 178°; C5-O7-C8-C9 154° | 0.0
- 2: C1-C2-C3-C4 117°; C2-C3-C4-C5 67°; C3-C4-C5-O6 10°; C4-C5-O7-C8 178°; C5-O7-C8-C9 153° | 0.6
- 3: C1-C2-C3-C4 -114°; C2-C3-C4-C5 59°; C3-C4-C5-O6 -124°; C4-C5-O7-C8 -180°; C5-O7-C8-C9 152° | 1.2
- 4: C1-C2-C3-C4 118°; C2-C3-C4-C5 177°; C3-C4-C5-O6 -3°; C4-C5-O7-C8 177°; C5-O7-C8-C9 154° | 1.5
- 5: C1-C2-C3-C4 0°; C2-C3-C4-C5 180°; C3-C4-C5-O6 -2°; C4-C5-O7-C8 177°; C5-O7-C8-C9 154° | 1.8